Bond lengths and angles (calculated, isolated molecules, atoms numbered as in the SMILES, hydrogens last)

C#Cc1cc(Br)cc(S(C)(=O)=O)c1

{"bond": "C1#C2", "length_angstrom": 1.206}
{"bond": "C2-C3", "length_angstrom": 1.430}
{"bond": "C3:C4", "length_angstrom": 1.399}
{"bond": "C4:C5", "length_angstrom": 1.388}
{"bond": "C5-Br6", "length_angstrom": 1.884}
{"bond": "C5:C7", "length_angstrom": 1.388}
{"bond": "C7:C8", "length_angstrom": 1.391}
{"bond": "C8-S9", "length_angstrom": 1.770}
{"bond": "S9-C10", "length_angstrom": 1.766}
{"bond": "S9=O11", "length_angstrom": 1.432}
{"bond": "S9=O12", "length_angstrom": 1.432}
{"bond": "C8:C13", "length_angstrom": 1.387}
{"bond": "C13:C3", "length_angstrom": 1.397}

{"angle": "C1-C2-C3", "value_degrees": 179.9}
{"angle": "C2-C3-C4", "value_degrees": 120.0}
{"angle": "C2-C3-C13", "value_degrees": 120.3}
{"angle": "C4-C3-C13", "value_degrees": 119.7}
{"angle": "C3-C4-C5", "value_degrees": 119.7}
{"angle": "C4-C5-Br6", "value_degrees": 119.2}
{"angle": "C4-C5-C7", "value_degrees": 121.5}
{"angle": "Br6-C5-C7", "value_degrees": 119.3}
{"angle": "C5-C7-C8", "value_degrees": 117.9}
{"angle": "C7-C8-S9", "value_degrees": 118.8}
{"angle": "C7-C8-C13", "value_degrees": 122.1}
{"angle": "S9-C8-C13", "value_degrees": 119.1}
{"angle": "C8-S9-C10", "value_degrees": 103.1}
{"angle": "C8-S9-O11", "value_degrees": 107.8}

C=Cc1oc([C@H](C)CSC)c2c1CCSCNC2

{"bond": "C1=C2", "length_angstrom": 1.339}
{"bond": "C2-C3", "length_angstrom": 1.442}
{"bond": "C3:O4", "length_angstrom": 1.364}
{"bond": "O4:C5", "length_angstrom": 1.360}
{"bond": "C5-C6", "length_angstrom": 1.487}
{"bond": "C6-C7", "length_angstrom": 1.530}
{"bond": "C6-C8", "length_angstrom": 1.532}
{"bond": "C8-S9", "length_angstrom": 1.806}
{"bond": "S9-C10", "length_angstrom": 1.804}
{"bond": "C5:C11", "length_angstrom": 1.362}
{"bond": "C11:C12", "length_angstrom": 1.446}
{"bond": "C12-C13", "length_angstrom": 1.505}
{"bond": "C13-C14", "length_angstrom": 1.526}
{"bond": "C14-S15", "length_angstrom": 1.821}
{"bond": "S15-C16", "length_angstrom": 1.831}
{"bond": "C16-N17", "length_angstrom": 1.439}
{"bond": "N17-C18", "length_angstrom": 1.463}
{"bond": "C12:C3", "length_angstrom": 1.368}
{"bond": "C18-C11", "length_angstrom": 1.496}

{"angle": "C1-C2-C3", "value_degrees": 124.9}
{"angle": "C2-C3-O4", "value_degrees": 117.9}
{"angle": "C2-C3-C12", "value_degrees": 131.7}
{"angle": "O4-C3-C12", "value_degrees": 110.4}
{"angle": "C3-O4-C5", "value_degrees": 107.2}
{"angle": "O4-C5-C6", "value_degrees": 115.6}
{"angle": "O4-C5-C11", "value_degrees": 110.7}
{"angle": "C6-C5-C11", "value_degrees": 133.7}
{"angle": "C5-C6-C7", "value_degrees": 111.2}
{"angle": "C5-C6-C8", "value_degrees": 111.4}
{"angle": "C7-C6-C8", "value_degrees": 110.1}
{"angle": "C6-C8-S9", "value_degrees": 115.4}
{"angle": "C8-S9-C10", "value_degrees": 101.4}
{"angle": "C5-C11-C12", "value_degrees": 106.0}

S[C@H](Br)CCc1cccs1

{"bond": "S1-C2", "length_angstrom": 1.791}
{"bond": "C2-Br3", "length_angstrom": 1.969}
{"bond": "C2-C4", "length_angstrom": 1.517}
{"bond": "C4-C5", "length_angstrom": 1.531}
{"bond": "C5-C6", "length_angstrom": 1.496}
{"bond": "C6:C7", "length_angstrom": 1.368}
{"bond": "C7:C8", "length_angstrom": 1.423}
{"bond": "C8:C9", "length_angstrom": 1.364}
{"bond": "C9:S10", "length_angstrom": 1.713}
{"bond": "S10:C6", "length_angstrom": 1.723}

{"angle": "S1-C2-Br3", "value_degrees": 111.8}
{"angle": "S1-C2-C4", "value_degrees": 113.7}
{"angle": "Br3-C2-C4", "value_degrees": 109.9}
{"angle": "C2-C4-C5", "value_degrees": 113.9}
{"angle": "C4-C5-C6", "value_degrees": 112.7}
{"angle": "C5-C6-C7", "value_degrees": 128.0}
{"angle": "C5-C6-S10", "value_degrees": 121.3}
{"angle": "C7-C6-S10", "value_degrees": 110.6}
{"angle": "C6-C7-C8", "value_degrees": 113.1}
{"angle": "C7-C8-C9", "value_degrees": 112.4}
{"angle": "C8-C9-S10", "value_degrees": 111.5}
{"angle": "C9-S10-C6", "value_degrees": 92.4}